Bond dissociation enthalpy by substituent (calculated, gas phase, 298.15 K, ±3 kJ/mol)

substituent	molecule	product	bond dissociation enthalpy (kJ/mol)
bromo	BrCCc1cccc(-c2ccccc2)c1	BrC[CH]c1cccc(-c2ccccc2)c1 + [H]	364.0
methylthio	CSCCc1cccc(-c2ccccc2)c1	CSC[CH]c1cccc(-c2ccccc2)c1 + [H]	365.7
hydroxymethyl	OCCCc1cccc(-c2ccccc2)c1	OCC[CH]c1cccc(-c2ccccc2)c1 + [H]	365.7
methylsulfonyl	CS(=O)(=O)CCc1cccc(-c2ccccc2)c1	CS(=O)(=O)C[CH]c1cccc(-c2ccccc2)c1 + [H]	368.5
formyl	O=CCCc1cccc(-c2ccccc2)c1	O=CC[CH]c1cccc(-c2ccccc2)c1 + [H]	370.3
carbamoyl	NC(=O)CCc1cccc(-c2ccccc2)c1	NC(=O)C[CH]c1cccc(-c2ccccc2)c1 + [H]	370.9
carboxy	O=C(O)CCc1cccc(-c2ccccc2)c1	O=C(O)C[CH]c1cccc(-c2ccccc2)c1 + [H]	371.8
trifluoromethyl	FC(F)(F)CCc1cccc(-c2ccccc2)c1	FC(F)(F)C[CH]c1cccc(-c2ccccc2)c1 + [H]	372.9
methoxy	COCCc1cccc(-c2ccccc2)c1	COC[CH]c1cccc(-c2ccccc2)c1 + [H]	374.1
methoxycarbonyl	COC(=O)CCc1cccc(-c2ccccc2)c1	COC(=O)C[CH]c1cccc(-c2ccccc2)c1 + [H]	374.1
amino	NCCc1cccc(-c2ccccc2)c1	NC[CH]c1cccc(-c2ccccc2)c1 + [H]	374.7
fluoro	FCCc1cccc(-c2ccccc2)c1	FC[CH]c1cccc(-c2ccccc2)c1 + [H]	376.0